Heats of reaction, calculated (gas phase, 298.15 K, ±0.5 to 1 kcal/mol)

| reaction | heat of reaction (kcal/mol) |
| --- | --- |
| C#CCC(N)(O)CC=C + [H][H] -> C=CCC(N)(O)CC=C | -39.8 |
| C#CCC(N)(O)CC=C + Cl -> C#CCC(N)(O)CCCCl | -14.7 |
| C#CCC(N)(O)CC=C -> C#CC=C(N)CC=C + O | 6.7 |
| C#CCC(N)(O)CC=C + C=CC=C -> C#CCC(N)(O)CC1CC=CCC1 | -37.8 |
| C=CN(C)CC#CC + ClCl -> C=CN(C)C(Cl)C#CC + Cl | -31.4 |
| C=CN(C)CC#CC + C -> C#CC + C=CN(C)CC | 4.7 |
| C=CN(C)CC#CC + ClCl -> C=CN(C)CC#CCCl + Cl | -24.0 |
| C=CN(C)CC#CC + [H][H] -> CC#CCN(C)CC | -25.3 |
| OB(O)C1NSCC1N(Cn1cnnc1Br)C(F)F + Cl -> OB(O)C1NSCC1N(Cn1cnnc1Cl)C(F)F + Br | 4.8 |
| OB(O)C1NSCC1N(Cn1cnnc1Br)C(F)F + ClCl -> OB(O)C1NSCC1N(Cn1c(Cl)nnc1Br)C(F)F + Cl | -25.4 |
| OB(O)C1NSCC1N(Cn1cnnc1Br)C(F)F + ClCl -> OB(O)C1NSCC1N(C(F)F)C(Cl)n1cnnc1Br + Cl | -25.1 |
| OB(O)C1NSCC1N(Cn1cnnc1Br)C(F)F + ClCl -> OB(O)C1NSC(Cl)C1N(Cn1cnnc1Br)C(F)F + Cl | -29.4 |
| Cc1cc2cccc(CN)c2[nH]1 + ClCl -> Cc1cc2cccc(C(N)Cl)c2[nH]1 + Cl | -33.0 |
| Cc1cc2cccc(CN)c2[nH]1 + ClCl -> Cc1cc2cc(Cl)cc(CN)c2[nH]1 + Cl | -29.8 |
| Cc1cc2cccc(CN)c2[nH]1 + O[N+](=O)[O-] -> Cc1cc2cc([N+](=O)[O-])cc(CN)c2[nH]1 + O | -33.5 |
| Cc1cc2cccc(CN)c2[nH]1 + ClCl -> NCc1cccc2cc(CCl)[nH]c12 + Cl | -27.3 |
| C#Cc1cccc2cc(C(C)(C)C)[nH]c12 + ClCl -> C#Cc1cccc2cc(C(C)(C)CCl)[nH]c12 + Cl | -28.5 |
| C#Cc1cccc2cc(C(C)(C)C)[nH]c12 + ClCl -> C#Cc1c(Cl)ccc2cc(C(C)(C)C)[nH]c12 + Cl | -28.6 |
| C#Cc1cccc2cc(C(C)(C)C)[nH]c12 + C -> C#Cc1cccc2cc(C)[nH]c12 + CC(C)C | 4.4 |
| C#Cc1cccc2cc(C(C)(C)C)[nH]c12 + ClCl -> C#Cc1ccc(Cl)c2cc(C(C)(C)C)[nH]c12 + Cl | -30.4 |
| C=Cc1ncccc1CC + ClCl -> C=Cc1ncccc1C(C)Cl + Cl | -28.7 |
| C=Cc1ncccc1CC + Br -> CCc1cccnc1C(C)Br | -17.0 |
| C=Cc1ncccc1CC + ClCl -> C=Cc1ncccc1CCCl + Cl | -28.6 |
| C=Cc1ncccc1CC + ClCl -> C=Cc1ncc(Cl)cc1CC + Cl | -28.9 |
| CC(=O)NC1CCCC(S(C)(=O)=O)N1 + ClCl -> CC(=O)NC1NC(S(C)(=O)=O)CCC1Cl + Cl | -31.1 |
| CC(=O)NC1CCCC(S(C)(=O)=O)N1 + ClCl -> CC(=O)NC1CCC(Cl)C(S(C)(=O)=O)N1 + Cl | -25.6 |
| CC(=O)NC1CCCC(S(C)(=O)=O)N1 + C -> CC + CS(=O)(=O)C1CCCC(NC=O)N1 | 10.4 |
| CC(=O)NC1CCCC(S(C)(=O)=O)N1 + O -> CC(=O)O + CS(=O)(=O)C1CCCC(N)N1 | 4.9 |
| CC(=O)C(C)CCc1ccccc1 + NO -> CC(=NO)C(C)CCc1ccccc1 + O | -10.7 |
| CC(=O)C(C)CCc1ccccc1 + O[N+](=O)[O-] -> CC(=O)C(C)CCc1ccc([N+](=O)[O-])cc1 + O | -31.0 |
| CC(=O)C(C)CCc1ccccc1 + C#N -> CC(CCc1ccccc1)C(C)(O)C#N | -9.3 |
| CC(=O)C(C)CCc1ccccc1 + O -> CC(CCc1ccccc1)C(C)(O)O | -3.5 |
| CC(=O)c1csc(-c2ccccc2)n1 + O[N+](=O)[O-] -> CC(=O)c1csc(-c2cccc([N+](=O)[O-])c2)n1 + O | -29.6 |
| CC(=O)c1csc(-c2ccccc2)n1 + CN -> CN=C(C)c1csc(-c2ccccc2)n1 + O | -0.7 |
| CC(=O)c1csc(-c2ccccc2)n1 + O[N+](=O)[O-] -> CC(=O)c1nc(-c2ccccc2)sc1[N+](=O)[O-] + O | -17.2 |
| CC(=O)c1csc(-c2ccccc2)n1 + NO -> CC(=NO)c1csc(-c2ccccc2)n1 + O | -10.2 |
| O=C(O)C(S)c1ccccc1 + CN -> CNC(=O)C(S)c1ccccc1 + O | -9.2 |
| O=C(O)C(S)c1ccccc1 + ClCl -> O=C(O)C(S)c1ccc(Cl)cc1 + Cl | -29.2 |
| O=C(O)C(S)c1ccccc1 + C -> CC(S)c1ccccc1 + O=CO | 5.9 |
| O=C(O)C(S)c1ccccc1 -> SCc1ccccc1 + O=C=O | -8.9 |
| N#Cc1cccc(S(=O)(=O)NCN)c1 + ClCl -> N#Cc1cccc(S(=O)(=O)NC(N)Cl)c1 + Cl | -32.4 |
| N#Cc1cccc(S(=O)(=O)NCN)c1 + O[N+](=O)[O-] -> N#Cc1cc(S(=O)(=O)NCN)ccc1[N+](=O)[O-] + O | -21.4 |
| N#Cc1cccc(S(=O)(=O)NCN)c1 + O[N+](=O)[O-] -> N#Cc1ccc([N+](=O)[O-])c(S(=O)(=O)NCN)c1 + O | -23.0 |
| N#Cc1cccc(S(=O)(=O)NCN)c1 + O -> NCNS(=O)(=O)c1cccc(C(N)=O)c1 | -19.1 |
| CN(CC(F)(F)F)C(=O)Cc1ccccc1 + O[N+](=O)[O-] -> CN(CC(F)(F)F)C(=O)Cc1ccc([N+](=O)[O-])cc1 + O | -30.1 |
| CN(CC(F)(F)F)C(=O)Cc1ccccc1 + ClCl -> CN(CC(F)(F)F)C(=O)C(Cl)c1ccccc1 + Cl | -25.4 |
| CN(CC(F)(F)F)C(=O)Cc1ccccc1 + ClCl -> CN(CC(F)(F)F)C(=O)Cc1ccccc1Cl + Cl | -30.0 |
| CN(CC(F)(F)F)C(=O)Cc1ccccc1 + C -> CC(=O)N(C)CC(F)(F)F + Cc1ccccc1 | 2.7 |